# Computed enthalpies of homolysis (isolated molecules, 298.15 K, some bonds left out, ±2 kJ/mol)

## C#CCC(=O)N(C)CC(=O)OC

bond	radicals formed	enthalpy of homolysis (kJ/mol)
C-C	[C]#C + [CH2]C(=O)N(C)CC(=O)OC	505
C-C	C#C[CH2] + COC(=O)CN(C)[C]=O	311
C-N	C#CC[C]=O + C[N]CC(=O)OC	395
C-N	C#CCC(=O)[N]CC(=O)OC + [CH3]	380
C-N	C#CCC(=O)[N]C + [CH2]C(=O)OC	359
C-C	C#CCC(=O)N([CH2])C + CO[C]=O	363
C-O	C#CCC(=O)N(C)C[C]=O + C[O]	421
C-H	[C]#CCC(=O)N(C)CC(=O)OC + [H]	559
C-H	C#C[CH]C(=O)N(C)CC(=O)OC + [H]	368
C-H	C#CCC(=O)N([CH2])CC(=O)OC + [H]	394
C-H	C#CCC(=O)N(C)[CH]C(=O)OC + [H]	367
C-H	C#CCC(=O)N(C)CC(=O)O[CH2] + [H]	418

## COC(=O)c1ncccc1CN

bond	radicals formed	enthalpy of homolysis (kJ/mol)
C-O	[CH3] + NCc1cccnc1C([O])=O	365
C-O	C[O] + NCc1cccnc1[C]=O	418
C-C	CO[C]=O + NCc1[c]nccc1	414
C-C	COC(=O)c1[c]cccn1 + [CH2]N	406
C-N	[CH2]c1cccnc1C(=O)OC + [NH2]	314
C-H	[CH2]OC(=O)c1ncccc1CN + [H]	415
C-H	COC(=O)c1n[c]ccc1CN + [H]	450
C-H	COC(=O)c1nc[c]cc1CN + [H]	473
C-H	COC(=O)c1ncc[c]c1CN + [H]	469
C-H	COC(=O)c1ncccc1[CH]N + [H]	336
N-H	COC(=O)c1ncccc1C[NH] + [H]	418